Calculated bond dissociation enthalpy by substituent (gas phase, 298.15 K, ±0.02 eV)

substituent: molecule; product; bond dissociation enthalpy (eV)
- carbamoyl: C=CCC(=O)NCC(N)=O; C=C[CH]C(=O)NCC(N)=O + [H]; 3.572
- phenoxy: C=CCC(=O)NCOc1ccccc1; C=C[CH]C(=O)NCOc1ccccc1 + [H]; 3.579
- methylthio: C=CCC(=O)NCSC; C=C[CH]C(=O)NCSC + [H]; 3.567
- H: C=CCC(=O)NC; C=C[CH]C(=O)NC + [H]; 3.610
- amino: C=CCC(=O)NCN; C=C[CH]C(=O)NCN + [H]; 3.625
- benzyl: C=CCC(=O)NCCc1ccccc1; C=C[CH]C(=O)NCCc1ccccc1 + [H]; 3.640
- cyano: C=CCC(=O)NCC#N; C=C[CH]C(=O)NCC#N + [H]; 3.660
- hydroxymethyl: C=CCC(=O)NCCO; C=C[CH]C(=O)NCCO + [H]; 3.576
- dimethylphosphino: C=CCC(=O)NCP(C)C; C=C[CH]C(=O)NCP(C)C + [H]; 3.768
- mercapto: C=CCC(=O)NCS; C=C[CH]C(=O)NCS + [H]; 3.570
- tert-butyl: C=CCC(=O)NCC(C)(C)C; C=C[CH]C(=O)NCC(C)(C)C + [H]; 3.579
- formyl: C=CCC(=O)NCC=O; C=C[CH]C(=O)NCC=O + [H]; 3.633

- ethynyl: C#CCNc1cccc(C#C)c1; C#CCNc1c[c]cc(C#C)c1 + [H]; 4.889
- methylsulfonyl: C#Cc1cccc(NCS(C)(=O)=O)c1; C#Cc1c[c]cc(NCS(C)(=O)=O)c1 + [H]; 4.903
- chloro: C#Cc1cccc(NCCl)c1; C#Cc1c[c]cc(NCCl)c1 + [H]; 4.897
- carbamoyl: C#Cc1cccc(NCC(N)=O)c1; C#Cc1c[c]cc(NCC(N)=O)c1 + [H]; 4.897
- tert-butyl: C#Cc1cccc(NCC(C)(C)C)c1; C#Cc1c[c]cc(NCC(C)(C)C)c1 + [H]; 4.883
- hydroxymethyl: C#Cc1cccc(NCCO)c1; C#Cc1c[c]cc(NCCO)c1 + [H]; 4.883
- aminomethyl: C#Cc1cccc(NCCN)c1; C#Cc1c[c]cc(NCCN)c1 + [H]; 4.880
- methoxy: C#Cc1cccc(NCOC)c1; C#Cc1c[c]cc(NCOC)c1 + [H]; 4.884
- phenyl: C#Cc1cccc(NCc2ccccc2)c1; C#Cc1c[c]cc(NCc2ccccc2)c1 + [H]; 4.885
- acetyl: C#Cc1cccc(NCC(C)=O)c1; C#Cc1c[c]cc(NCC(C)=O)c1 + [H]; 4.887
- cyano: C#Cc1cccc(NCC#N)c1; C#Cc1c[c]cc(NCC#N)c1 + [H]; 4.902
- carboxy: C#Cc1cccc(NCC(=O)O)c1; C#Cc1c[c]cc(NCC(=O)O)c1 + [H]; 4.890

- 4-methylphenyl: Cc1ccc(CC(=O)OC(=O)CC(C)C)cc1; Cc1ccc(CC(=O)O[C]=O)cc1 + [CH2]C(C)C; 4.018
- 4-aminophenyl: CC(C)CC(=O)OC(=O)Cc1ccc(N)cc1; [CH2]C(C)C + Nc1ccc(CC(=O)O[C]=O)cc1; 3.978
- isopropyl: CC(C)CC(=O)OC(=O)CC(C)C; [CH2]C(C)C + CC(C)CC(=O)O[C]=O; 3.924
- carbamoyl: CC(C)CC(=O)OC(=O)CC(N)=O; [CH2]C(C)C + NC(=O)CC(=O)O[C]=O; 3.984
- silyl: CC(C)CC(=O)OC(=O)C[SiH3]; [CH2]C(C)C + O=[C]OC(=O)C[SiH3]; 3.989
- H: CC(=O)OC(=O)CC(C)C; CC(=O)O[C]=O + [CH2]C(C)C; 3.925